Isomers (computed, isolated molecules, 298.15 K, ±1.5 kJ/mol)

**C6H10BFO3**

isomer	enthalpy above the lowest of these (kJ/mol)
C=C(CF)CO/C=C\B(O)O	0
C=C[C@H](CF)O/C=C\B(O)O	1
C=CO[C@H](/C=C/B(O)O)CF	13
C=C(CO/C=C/CF)B(O)O	13
C=C[C@H](OC/C=C\F)B(O)O	39

**C13H13NO**

isomer	enthalpy above the lowest of these (kJ/mol)
Nc1ccc([C@H]2C[C@@H]2c2ccco2)cc1	0
Nc1ccc([C@H]2C[C@H]2c2ccco2)cc1	1